## Reaction energies (computed, gas phase, 298.15 K, ±2 kJ/mol)

| reaction | ΔH (kJ/mol) |
| --- | --- |
| COCCCC#N + chlorine, ClCl ⇌ COCC(Cl)CC#N + hydrogen chloride, Cl | -118.9 |
| COCCCC#N + water, O ⇌ COCCCC(N)=O | -70.4 |
| COCCCC#N + chlorine, ClCl ⇌ N#CCCCOCCl + hydrogen chloride, Cl | -134.2 |
| COCCCC#N + methane, C ⇌ CCCC#N + dimethyl ether, COC | 26.6 |
| COCCCC#N + methane, C ⇌ acetonitrile, CC#N + CCCOC | 13.1 |
| COC(C)C + methane, C ⇌ ethane, CC + CCOC | 23.1 |
| COC(C)C + chlorine, ClCl ⇌ CC(C)OCCl + hydrogen chloride, Cl | -137.5 |
| COC(C)C + chlorine, ClCl ⇌ COC(C)(C)Cl + hydrogen chloride, Cl | -148.2 |
| COC=CC1CO1 + hydrogen bromide, Br ⇌ COC(Br)CC1CO1 | -76.9 |
| COC=CC1CO1 + water, O ⇌ COCC(O)C1CO1 | -31.1 |
| COC=CC1CO1 + chlorine, ClCl ⇌ ClCOC=CC1CO1 + hydrogen chloride, Cl | -124.5 |
| COC=CC1CO1 + hydrogen bromide, Br ⇌ COCC(Br)C1CO1 | -53.8 |
| COC=CC1CO1 + methane, C ⇌ methyl vinyl ether, C=COC + methyloxirane, CC1CO1 | 12.5 |
| COC=CC1CO1 + hydrogen chloride, Cl ⇌ COCC(Cl)C1CO1 | -45.1 |
| COC=CC1CO1 + bromine, BrBr ⇌ COC(Br)C(Br)C1CO1 | -116.2 |
| COC=CC1CO1 + 1,3-butadiene, C=CC=C ⇌ COC1CC=CCC1C1CO1 | -159.1 |